A distorted molecule, calculated positions (Å) and forces (eV/Å, ±0.009). Atoms in the order of the SMILES, hydrogens last

**COC[C@H](N)CC1CC1**

Energy above the relaxed shape: 4.14 eV

atom x y z Fx Fy Fz
C1 2.54 -2.91 -1.07 -3.22 1.22 3.33
O2 1.91 -1.57 -1.10 1.91 0.19 -0.60
C3 0.93 -1.33 -0.12 -2.43 -6.87 -2.81
C4 0.43 0.00 -0.12 -0.57 3.83 -3.65
N5 1.55 0.84 0.20 2.31 -3.31 0.59
C6 -0.70 0.34 0.84 -5.06 1.54 -8.57
C7 -1.42 1.77 0.87 11.70 -2.69 -0.91
C8 -2.03 2.16 -0.37 -2.57 -3.70 0.40
C9 -2.74 1.95 1.03 -4.30 -1.16 -0.42
H10 3.30 -3.00 -1.76 1.79 0.50 -1.16
H11 1.76 -3.61 -1.37 -0.13 -0.34 0.24
H12 2.83 -3.11 0.02 -0.06 0.05 -1.71
H13 0.03 -2.14 -0.53 1.51 2.12 1.56
H14 1.24 -1.75 0.78 0.64 -0.23 1.95
H15 0.17 0.09 -1.36 -0.09 0.27 3.08
H16 1.39 1.75 0.08 -1.09 4.35 -0.44
H17 2.38 0.63 -0.37 -0.52 -0.26 0.24
H18 -0.59 -0.13 1.64 1.77 -3.02 7.97
H19 -1.57 -0.33 0.48 0.88 0.74 -0.04
H20 -0.48 2.39 1.07 -2.16 0.23 1.01
H21 -2.09 3.09 -0.70 0.30 3.71 -1.08
H22 -2.27 1.41 -1.12 0.08 0.00 0.30
H23 -2.92 2.82 1.56 -1.34 1.71 0.90
H24 -3.39 1.06 1.20 0.65 1.12 -0.19